A distorted molecule, calculated positions (Å) and forces (eV/Å, ±0.009). Atoms in the order of the SMILES, hydrogens last

FC(F)(F)/C=C/C=C/C=C\OC(F)(F)F

Energy above the relaxed shape: 1.314 eV

atom x y z Fx Fy Fz
F1 -2.411 -2.310 -4.287 -0.012 0.521 1.089
C2 -2.786 -1.754 -3.051 -2.445 -1.030 -4.550
F3 -3.957 -2.362 -2.808 -0.102 0.175 0.414
F4 -3.008 -0.487 -3.286 -0.530 1.089 -0.230
C5 -1.834 -1.954 -2.086 5.543 -1.505 4.431
C6 -1.131 -0.936 -1.482 -0.943 -3.326 1.162
C7 -0.240 -1.166 -0.344 -0.212 2.718 -1.251
C8 0.334 -0.145 0.343 -1.488 2.184 -1.656
C9 1.298 -0.234 1.348 2.226 -0.988 2.091
C10 1.913 0.835 1.954 -0.458 -4.737 0.473
O11 1.491 2.052 1.696 0.792 3.147 0.763
C12 2.104 2.971 2.506 -1.979 3.293 0.684
F13 3.404 3.077 2.435 0.402 -0.879 -0.440
F14 1.606 4.200 2.143 0.365 -1.629 0.155
F15 1.801 2.847 3.833 0.128 -0.630 -1.421
H16 -1.459 -3.007 -1.824 -1.128 1.549 -0.681
H17 -1.466 0.018 -1.631 -0.416 2.492 -0.602
H18 0.049 -2.123 -0.137 0.595 -2.472 0.560
H19 0.069 0.939 0.095 0.104 -1.669 0.043
H20 1.629 -1.262 1.679 -0.259 1.351 -0.361
H21 2.581 0.657 2.811 -0.182 0.349 -0.672